Interaction energies (calculated, isolated molecules, molecules kept rigid in the shapes that they have in contact, zero with the same shapes far apart, from a machine-learned potential, ±0.4 kJ/mol)

COC=O and O=c1cc[nH]c(=O)[nH]1, O···H

{"distance_angstrom": 1.50, "interaction_energy_kj_per_mol": -9}
{"distance_angstrom": 1.70, "interaction_energy_kj_per_mol": -31}
{"distance_angstrom": 1.90, "interaction_energy_kj_per_mol": -36}
{"distance_angstrom": 2.10, "interaction_energy_kj_per_mol": -33}
{"distance_angstrom": 2.30, "interaction_energy_kj_per_mol": -29}
{"distance_angstrom": 2.60, "interaction_energy_kj_per_mol": -21}
{"distance_angstrom": 2.90, "interaction_energy_kj_per_mol": -15}
{"distance_angstrom": 3.40, "interaction_energy_kj_per_mol": -8}
{"distance_angstrom": 3.90, "interaction_energy_kj_per_mol": -5}
{"distance_angstrom": 4.90, "interaction_energy_kj_per_mol": -2}
{"distance_angstrom": 5.90, "interaction_energy_kj_per_mol": -1}
{"distance_angstrom": 7.90, "interaction_energy_kj_per_mol": 0}

CP(C)CO and CC(N)=O, O···H

{"distance_angstrom": 1.55, "interaction_energy_kj_per_mol": -14}
{"distance_angstrom": 1.75, "interaction_energy_kj_per_mol": -33}
{"distance_angstrom": 1.95, "interaction_energy_kj_per_mol": -37}
{"distance_angstrom": 2.15, "interaction_energy_kj_per_mol": -35}
{"distance_angstrom": 2.35, "interaction_energy_kj_per_mol": -31}
{"distance_angstrom": 2.65, "interaction_energy_kj_per_mol": -24}
{"distance_angstrom": 2.95, "interaction_energy_kj_per_mol": -18}
{"distance_angstrom": 3.45, "interaction_energy_kj_per_mol": -11}
{"distance_angstrom": 3.95, "interaction_energy_kj_per_mol": -7}
{"distance_angstrom": 4.95, "interaction_energy_kj_per_mol": -3}
{"distance_angstrom": 5.95, "interaction_energy_kj_per_mol": -2}
{"distance_angstrom": 7.95, "interaction_energy_kj_per_mol": -1}

c1ccoc1 and ClC(Cl)Cl, C···Cl

{"distance_angstrom": 3.43, "interaction_energy_kj_per_mol": -8}
{"distance_angstrom": 3.63, "interaction_energy_kj_per_mol": -17}
{"distance_angstrom": 3.83, "interaction_energy_kj_per_mol": -19}
{"distance_angstrom": 4.03, "interaction_energy_kj_per_mol": -18}
{"distance_angstrom": 4.23, "interaction_energy_kj_per_mol": -15}
{"distance_angstrom": 4.53, "interaction_energy_kj_per_mol": -12}
{"distance_angstrom": 4.83, "interaction_energy_kj_per_mol": -9}
{"distance_angstrom": 5.33, "interaction_energy_kj_per_mol": -5}
{"distance_angstrom": 5.83, "interaction_energy_kj_per_mol": -3}
{"distance_angstrom": 6.83, "interaction_energy_kj_per_mol": -2}
{"distance_angstrom": 7.83, "interaction_energy_kj_per_mol": -1}
{"distance_angstrom": 9.83, "interaction_energy_kj_per_mol": 0}